**Geometry, computed (isolated molecules, Å, at the energy minimum)**

18
C5H11NO
C -1.206 0.701 0.836
H 1.870 -0.116 0.464
C -0.224 0.119 -1.003
C -0.418 1.454 -0.261
H -2.283 0.797 0.722
N 1.136 -0.145 -1.472
O 1.521 -0.335 1.339
H 1.405 0.558 -2.149
C 0.469 -1.245 1.081
H -0.928 0.927 1.862
H 0.850 -2.133 0.564
H 0.530 1.828 0.120
H -1.419 -1.413 0.111
H -0.973 0.004 -1.792
H 1.181 -1.036 -1.951
H 0.091 -1.569 2.051
H -0.935 2.244 -0.801
C -0.667 -0.640 0.278

Structure: N[C@@H]1CC[C@@H]1CO